Relaxed molecules, computed positions (pm). Atoms in the order of the SMILES, hydrogens last

N#CC[C@@](N)(O)CB(O)O:

atom x y z
N1 150.5 241.2 85.3
C2 99.4 187.3 -3.3
C3 37.1 119.9 -116.9
C4 -51.7 -0.2 -80.6
N5 -162.9 45.9 -0.5
O6 -103.6 -49.0 -204.6
C7 24.4 -109.7 -7.2
B8 62.0 -86.4 145.7
O9 -12.6 -11.5 230.2
O10 170.2 -154.4 192.6
H11 115.9 85.4 -183.7
H12 -23.3 191.9 -172.2
H13 -211.6 120.5 -48.7
H14 -229.0 -30.2 9.1
H15 -42.7 -114.5 -239.5
H16 114.2 -135.8 -63.7
H17 -39.3 -199.0 -8.9
H18 -80.9 36.2 180.6
H19 183.9 -137.7 286.1

Triple bond: N1#C2

Angles: N1–C2–C3 179°, C2–C3–C4 115°, C3–C4–N5 109°, C3–C4–O6 106°, C3–C4–C7 113°, N5–C4–O6 108°, N5–C4–C7 110°, O6–C4–C7 111°, C4–C7–B8 118°, C7–B8–O9 123°, C7–B8–O10 116°, O9–B8–O10 120°

C=C(C)C/N=C(\CCF)OC:

atom x y z
C1 36.3 218.7 103.5
C2 -56.3 133.8 148.2
C3 -109.9 139.5 288.1
C4 -115.4 23.9 63.9
N5 -72.4 24.2 -74.4
C6 32.5 -39.1 -105.9
C7 127.2 -117.3 -19.0
C8 108.1 -266.5 -35.0
F9 -17.3 -302.7 12.5
O10 74.2 -44.0 -234.5
C11 -10.4 21.6 -328.7
H12 75.9 296.0 168.0
H13 72.8 213.9 1.9
H14 -64.0 220.2 344.8
H15 -91.5 45.5 340.5
H16 -218.0 154.8 287.4
H17 -96.4 -72.1 113.2
H18 -223.9 36.3 64.2
H19 115.7 -89.0 85.3
H20 228.9 -92.6 -49.7
H21 113.6 -295.9 -139.6
H22 182.1 -321.8 22.8
H23 35.6 4.9 -425.4
H24 -110.6 -20.6 -325.6
H25 -16.9 127.9 -306.8

Double bonds: C1=C2, N5=C6

Angles: C1–C2–C3 122°, C1–C2–C4 123°, C3–C2–C4 114°, C2–C4–N5 115°, C4–N5–C6 119°, N5–C6–C7 130°, N5–C6–O10 121°, C7–C6–O10 110°, C6–C7–C8 112°, C7–C8–F9 110°, C6–O10–C11 115°

C=C(C)CNC(=O)[C@@H](N)C(C)(C)C:

atom x y z
C1 237.1 56.9 182.6
C2 270.0 141.9 85.2
C3 372.7 249.6 103.3
C4 208.4 139.0 -52.1
N5 114.5 32.2 -74.2
C6 -12.6 54.9 -114.4
O7 -58.0 166.3 -135.7
C8 -98.3 -70.5 -131.8
N9 -11.4 -187.6 -147.5
C10 -196.7 -89.1 -13.4
C11 -271.8 -221.5 -30.8
C12 -299.4 24.0 -14.4
C13 -123.2 -90.2 120.4
H14 161.9 -19.4 168.6
H15 284.5 63.4 279.5
H16 453.8 238.4 31.2
H17 328.4 347.9 86.7
H18 415.0 247.3 203.5
H19 154.7 232.1 -70.5
H20 289.1 134.1 -126.0
H21 140.6 -64.0 -59.6
H22 -159.3 -51.1 -220.8
H23 38.2 -181.5 -235.6
H24 -67.1 -271.9 -152.2
H25 -353.1 -226.8 41.6
H26 -315.4 -229.5 -130.5
H27 -207.8 -308.1 -13.1
H28 -368.4 10.9 69.1
H29 -251.9 121.4 -6.2
H30 -357.6 22.8 -106.8
H31 -78.8 7.0 141.8
H32 -193.3 -113.3 200.7
H33 -44.3 -165.5 121.4

Double bonds: C1=C2, C6=O7

Angles: C1–C2–C3 123°, C1–C2–C4 124°, C3–C2–C4 114°, C2–C4–N5 115°, C4–N5–C6 122°, N5–C6–O7 124°, N5–C6–C8 115°, O7–C6–C8 121°, C6–C8–N9 110°, C6–C8–C10 112°, N9–C8–C10 111°, C8–C10–C11 109°, C8–C10–C12 109°, C8–C10–C13 111°, C11–C10–C12 108°, C11–C10–C13 109°, C12–C10–C13 110°

O=[N+]([O-])c1ccc([SiH2]CCF)cc1:

atom x y z
O1 -134.0 -445.2 -2.4
N2 -149.7 -362.9 -91.3
O3 -219.5 -379.5 -190.2
C4 -79.5 -234.4 -78.3
C5 -3.6 -211.1 35.4
C6 62.3 -89.4 46.9
C7 53.3 7.8 -53.7
Si8 139.8 172.8 -36.4
C9 42.0 285.9 77.6
C10 -2.3 218.5 205.4
F11 107.0 155.8 265.5
C12 -24.4 -20.4 -166.7
C13 -91.5 -141.3 -180.0
H14 2.8 -286.9 111.8
H15 121.4 -70.1 135.4
H16 276.2 151.9 15.4
H17 146.7 234.7 -170.3
H18 -46.8 320.9 24.4
H19 102.3 374.0 100.4
H20 -42.2 289.1 278.1
H21 -76.5 141.1 185.9
H22 -32.2 52.6 -246.3
H23 -151.6 -164.1 -266.7

Double bond: O1=N2
Aromatic bonds: C4:C5, C4:C13, C5:C6, C6:C7, C7:C12, C12:C13

Angles: O1–N2–O3 125°, O1–N2–C4 118°, O3–N2–C4 118°, N2–C4–C5 119°, N2–C4–C13 119°, C5–C4–C13 122°, C4–C5–C6 118°, C5–C6–C7 121°, C6–C7–Si8 121°, C6–C7–C12 118°, Si8–C7–C12 121°, C7–Si8–C9 110°, Si8–C9–C10 113°, C9–C10–F11 110°, C7–C12–C13 121°, C4–C13–C12 118°

CC(=O)OCOC(=O)OC[S@@](C)=O:

atom x y z
C1 213.2 -202.9 5.6
C2 129.4 -119.5 -85.4
O3 24.8 -151.2 -135.7
O4 187.1 2.1 -105.7
C5 110.9 92.3 -181.4
O6 -2.1 135.3 -107.8
C7 21.7 230.0 -15.2
O8 119.0 297.6 -6.4
O9 -85.6 247.7 65.0
C10 -182.3 145.5 72.0
S11 -121.1 20.1 192.5
C12 -214.2 -115.1 120.1
O13 21.6 -1.7 158.8
H14 317.9 -196.0 -22.3
H15 201.4 -162.8 106.2
H16 178.9 -305.7 2.3
H17 70.5 44.5 -269.8
H18 176.1 176.1 -203.0
H19 -272.7 190.0 112.9
H20 -200.5 98.7 -24.3
H21 -198.0 -202.6 182.6
H22 -175.9 -132.6 19.6
H23 -320.1 -89.7 119.1

Double bonds: C2=O3, C7=O8, S11=O13

Angles: C1–C2–O3 127°, C1–C2–O4 111°, O3–C2–O4 123°, C2–O4–C5 115°, O4–C5–O6 110°, C5–O6–C7 115°, O6–C7–O8 127°, O6–C7–O9 111°, O8–C7–O9 122°, C7–O9–C10 119°, O9–C10–S11 107°, C10–S11–C12 94°, C10–S11–O13 106°, C12–S11–O13 107°

O=C(O)Cc1ccc(O)cc1:

atom x y z
O1 67.2 285.3 -170.7
C2 24.0 176.7 -199.1
O3 82.6 96.4 -290.3
C4 -96.7 111.6 -136.7
C5 -53.5 20.1 -24.6
C6 -35.5 -116.4 -46.3
C7 7.4 -200.2 55.6
C8 33.5 -147.3 181.5
O9 75.4 -233.7 278.4
C10 16.6 -11.4 204.9
C11 -26.5 71.5 101.9
H12 161.5 142.9 -320.7
H13 -150.3 55.2 -212.7
H14 -160.4 191.0 -98.8
H15 -55.0 -157.8 -144.4
H16 21.1 -306.1 39.2
H17 90.9 -184.8 359.4
H18 36.8 29.8 302.9
H19 -39.0 177.4 120.4

Double bond: O1=C2
Aromatic bonds: C5:C6, C5:C11, C6:C7, C7:C8, C8:C10, C10:C11

Angles: O1–C2–O3 123°, O1–C2–C4 125°, O3–C2–C4 112°, C2–C4–C5 110°, C4–C5–C6 121°, C4–C5–C11 120°, C6–C5–C11 119°, C5–C6–C7 121°, C6–C7–C8 120°, C7–C8–O9 117°, C7–C8–C10 120°, O9–C8–C10 122°, C8–C10–C11 120°, C5–C11–C10 121°

FC(F)(F)[C@@H]1CC[C@H](Cl)C1:

atom x y z
F1 -163.8 -70.5 157.5
C2 -37.0 -46.7 194.1
F3 11.1 -160.4 245.8
F4 -41.2 43.2 293.3
C5 47.0 1.9 79.2
C6 -14.2 127.6 12.0
C7 -59.8 80.5 -126.2
C8 44.8 -24.2 -160.2
Cl9 0.5 -125.6 -299.7
C10 58.3 -104.6 -31.7
H11 144.5 24.6 122.0
H12 -95.2 170.4 70.6
H13 62.7 204.0 2.2
H14 -65.3 160.5 -199.6
H15 -157.2 32.0 -120.4
H16 139.2 23.3 -186.8
H17 150.6 -161.7 -26.6
H18 -25.2 -174.5 -26.0

Angles: F1–C2–F3 107°, F1–C2–F4 107°, F1–C2–C5 112°, F3–C2–F4 107°, F3–C2–C5 112°, F4–C2–C5 111°, C2–C5–C6 112°, C2–C5–C10 112°, C6–C5–C10 106°, C5–C6–C7 105°, C6–C7–C8 102°, C7–C8–Cl9 113°, C7–C8–C10 104°, Cl9–C8–C10 113°, C5–C10–C8 104°

N[C@@H](C(=O)NCC(F)F)C(F)F:

atom x y z
N1 -105.0 162.0 -109.2
C2 -106.3 17.0 -115.5
C3 -23.2 -47.4 -4.9
O4 -28.9 -167.5 16.3
N5 56.0 37.4 63.5
C6 144.9 -11.0 165.8
C7 272.3 -66.4 106.6
F8 352.1 -110.9 206.9
F9 339.7 33.0 42.4
C10 -245.7 -43.0 -111.7
F11 -314.7 -2.6 -221.6
F12 -312.1 6.1 -3.4
H13 -173.7 194.0 -42.0
H14 -130.5 201.2 -198.7
H15 -60.7 -14.8 -209.4
H16 59.9 132.5 30.5
H17 171.0 70.1 233.5
H18 95.5 -90.5 221.2
H19 255.8 -147.5 36.1
H20 -246.4 -151.4 -106.6

Double bond: C3=O4

Angles: N1–C2–C3 113°, N1–C2–C10 114°, C3–C2–C10 108°, C2–C3–O4 121°, C2–C3–N5 115°, O4–C3–N5 124°, C3–N5–C6 121°, N5–C6–C7 111°, C6–C7–F8 109°, C6–C7–F9 110°, F8–C7–F9 107°, C2–C10–F11 109°, C2–C10–F12 109°, F11–C10–F12 107°